**Enthalpies of isomers (calculated, isolated molecules, 298.15 K)**

**C7H17N2P (±1.9 kJ/mol)**

isomer: relative enthalpy (kJ/mol)
CN(/C=C/P(C)C)CCN: 67
C[P@@](CN)[C@H]1CCCCN1: 14
CN[C@@H]1CCCN1P(C)C: 0

**C9H16N2 (±2 kJ/mol)**

C1C[C@@H]2[C@@H]3CC[C@@H]3NC[C@@H]2N1: 94
CC(C)N1CCCC[C@@H]1C#N: 15
C1C[C@@H]2CC[C@H]3NCN[C@@]23C1: 0

**C13H20FNSi (±1.1 kJ/mol)**

CN(/C=C\c1ccc(F)cc1)C[Si](C)(C)C: 13
CN(/C=C/c1ccc(F)cc1)C[Si](C)(C)C: 0

**C12H15NOS (±3 kJ/mol)**

C=C[C@@H](N/C=C\c1ccccc1)[S@@](C)=O: 208
C=C[C@@H](S/C=C\CO)c1ccc(N)cc1: 152
C=CCCOC(=S)Cc1ccc(N)cc1: 104
CSc1cccc(NC(=O)CC2CC2)c1: 64
O=C1C[C@@H](Cc2ccccc2)CCN1S: 20
CS[C@@H]1CCN(c2ccccc2)C(=O)C1: 0